# Conformers (computed, isolated molecules, atoms numbered as in the SMILES, hydrogens last, ±0.004 eV)

## N#CCN[C@@H](C(=O)O)[C@H]1CO1

| conformer | shape | relative energy (eV) |
| --- | --- | --- |
| 1 | C2-C3-N4-C5 -59°; C3-N4-C5-C6 147°; N4-C5-C6-O7 -9°; C5-C6-O8-H16 178°; N4-C5-C9-C10 -30°; hydrogen bond N4-H···O7 2.18 Å | 0.000 |
| 2 | C2-C3-N4-C5 55°; C3-N4-C5-C6 69°; N4-C5-C6-O7 0°; C5-C6-O8-H16 180°; N4-C5-C9-C10 -34° | 0.034 |
| 3 | C2-C3-N4-C5 -52°; C3-N4-C5-C6 156°; N4-C5-C6-O7 -15°; C5-C6-O8-H16 -4°; N4-C5-C9-C10 106°; hydrogen bond O8-H···O11 1.90 Å | 0.058 |
| 4 | C2-C3-N4-C5 66°; C3-N4-C5-C6 65°; N4-C5-C6-O7 14°; C5-C6-O8-H16 179°; N4-C5-C9-C10 -152° | 0.093 |
| 5 | C2-C3-N4-C5 53°; C3-N4-C5-C6 84°; N4-C5-C6-O7 127°; C5-C6-O8-H16 -179°; N4-C5-C9-C10 -36°; hydrogen bond N4-H···O11 2.13 Å | 0.108 |

## COCC[C@@H](C#N)CN

| conformer | shape | relative energy (eV) |
| --- | --- | --- |
| 1 | C1-O2-C3-C4 -179°; O2-C3-C4-C5 60°; C3-C4-C5-C6 61°; C4-C5-C8-N9 64°; C5-C8-N9-H20 57° | 0.000 |
| 2 | C1-O2-C3-C4 -178°; O2-C3-C4-C5 59°; C3-C4-C5-C6 56°; C4-C5-C8-N9 63°; C5-C8-N9-H20 162° | 0.005 |
| 3 | C1-O2-C3-C4 180°; O2-C3-C4-C5 -72°; C3-C4-C5-C6 -57°; C4-C5-C8-N9 171°; C5-C8-N9-H20 -173° | 0.018 |
| 4 | C1-O2-C3-C4 -177°; O2-C3-C4-C5 60°; C3-C4-C5-C6 61°; C4-C5-C8-N9 175°; C5-C8-N9-H20 167° | 0.021 |
| 5 | C1-O2-C3-C4 79°; O2-C3-C4-C5 59°; C3-C4-C5-C6 64°; C4-C5-C8-N9 -179°; C5-C8-N9-H20 61° | 0.030 |

## CC(=O)Oc1cccc(/C=C/CBr)c1

| conformer | shape | relative energy (eV) |
| --- | --- | --- |
| 1 | C1-C2-O4-C5 180°; C2-O4-C5-C6 130°; C8-C9-C10-C11 -161°; C10-C11-C12-Br13 113° | 0.000 |
| 2 | C1-C2-O4-C5 178°; C2-O4-C5-C6 -68°; C8-C9-C10-C11 173°; C10-C11-C12-Br13 -114° | 0.008 |
| 3 | C1-C2-O4-C5 179°; C2-O4-C5-C6 -63°; C8-C9-C10-C11 179°; C10-C11-C12-Br13 113° | 0.010 |
| 4 | C1-C2-O4-C5 -177°; C2-O4-C5-C6 -126°; C8-C9-C10-C11 -10°; C10-C11-C12-Br13 114° | 0.011 |
| 5 | C1-C2-O4-C5 -179°; C2-O4-C5-C6 -63°; C8-C9-C10-C11 12°; C10-C11-C12-Br13 113° | 0.013 |

## CC(=O)Oc1cccc(/C=C\CBr)c1

| conformer | shape | relative energy (eV) |
| --- | --- | --- |
| 1 | C1-C2-O4-C5 -177°; C2-O4-C5-C6 -123°; C8-C9-C10-C11 142°; C10-C11-C12-Br13 105° | 0.000 |
| 2 | C1-C2-O4-C5 -177°; C2-O4-C5-C6 -76°; C8-C9-C10-C11 141°; C10-C11-C12-Br13 105° | 0.041 |
| 3 | C1-C2-O4-C5 180°; C2-O4-C5-C6 -127°; C8-C9-C10-C11 -42°; C10-C11-C12-Br13 106° | 0.053 |
| 4 | C1-C2-O4-C5 180°; C2-O4-C5-C6 98°; C8-C9-C10-C11 41°; C10-C11-C12-Br13 -105° | 0.061 |

## CC(C)[C@@H](N)NC(=O)c1ccccc1

| conformer | shape | relative energy (eV) |
| --- | --- | --- |
| 1 | C1-C2-C4-N5 68°; C2-C4-N5-H23 -172°; C2-C4-N6-C7 168°; C4-N6-C7-O8 4°; N6-C7-C9-C10 -22° | 0.000 |
| 2 | C1-C2-C4-N5 -61°; C2-C4-N5-H23 -48°; C2-C4-N6-C7 110°; C4-N6-C7-O8 -4°; N6-C7-C9-C10 -157° | 0.030 |
| 3 | C1-C2-C4-N5 -61°; C2-C4-N5-H23 -48°; C2-C4-N6-C7 103°; C4-N6-C7-O8 -4°; N6-C7-C9-C10 157° | 0.034 |
| 4 | C1-C2-C4-N5 -178°; C2-C4-N5-H23 -54°; C2-C4-N6-C7 108°; C4-N6-C7-O8 -4°; N6-C7-C9-C10 21° | 0.042 |
| 5 | C1-C2-C4-N5 -58°; C2-C4-N5-H23 -49°; C2-C4-N6-C7 77°; C4-N6-C7-O8 4°; N6-C7-C9-C10 -22° | 0.049 |

## CC(=O)N(c1ncns1)[C@@H]1CCCS[C@@H]1C

| conformer | shape | relative energy (eV) |
| --- | --- | --- |
| 1 | C1-C2-N4-C5 -176°; C2-N4-C5-N6 176°; C2-N4-C10-C11 57° | 0.000 |
| 2 | C1-C2-N4-C5 12°; C2-N4-C5-N6 72°; C2-N4-C10-C11 -133°; N4 on C10 axial; C16 on C15 equatorial | 0.007 |
| 3 | C1-C2-N4-C5 180°; C2-N4-C5-N6 -179°; C2-N4-C10-C11 -132° | 0.041 |
| 4 | C1-C2-N4-C5 177°; C2-N4-C5-N6 -176°; C2-N4-C10-C11 -133° | 0.044 |
| 5 | C1-C2-N4-C5 -178°; C2-N4-C5-N6 177°; C2-N4-C10-C11 37° | 0.050 |